Reaction energies (calculated, gas phase, 298.15 K, ±0.8 kcal/mol)

| reaction | type | ΔH (kcal/mol) | Gibbs energy of reaction (kcal/mol) | log10 K |
| --- | --- | --- | --- | --- |
| CN(C)c1cnc([N+](=O)[O-])cn1 + O[N+](=O)[O-] ⇌ CN(C)c1ncc([N+](=O)[O-])nc1[N+](=O)[O-] + O | nitration of the aromatic ring with nitric acid | -21.5 | -19.3 | 14.1 |
| CN(C)c1cnc([N+](=O)[O-])cn1 + O[N+](=O)[O-] ⇌ CN(C)c1cnc([N+](=O)[O-])c([N+](=O)[O-])n1 + O | nitration of the aromatic ring with nitric acid | -20.0 | -18.7 | 13.7 |
| CN(C)c1cnc([N+](=O)[O-])cn1 + 3 [H][H] ⇌ CN(C)c1cnc(N)cn1 + 2 O | reduction of the nitro group with hydrogen | -113.4 | -109.5 | 80.3 |
| CN(C)c1cnc([N+](=O)[O-])cn1 + ClCl ⇌ CN(C)c1cnc([N+](=O)[O-])c(Cl)n1 + Cl | chlorination of the aromatic ring | -24.8 | -24.2 | 17.7 |